Bond strengths of CC(C)C=CCCc1ccccc1, computed (gas phase, 298.15 K, ±2 kJ/mol)

{"bond": "C-C", "radicals_formed": "[CH2]C=CC(C)C + [CH2]c1ccccc1 (benzyl radical)", "bond_dissociation_enthalpy_kj_per_mol": 265.7}
{"bond": "C-C", "radicals_formed": "[CH3] (methyl radical) + C[CH]C=CCCc1ccccc1", "bond_dissociation_enthalpy_kj_per_mol": 313.3}
{"bond": "C-H", "radicals_formed": "C[C](C)C=CCCc1ccccc1 + [H] (hydrogen atom)", "bond_dissociation_enthalpy_kj_per_mol": 348.9}
{"bond": "C-H", "radicals_formed": "CC(C)C=C[CH]Cc1ccccc1 + [H] (hydrogen atom)", "bond_dissociation_enthalpy_kj_per_mol": 361.0}
{"bond": "C-H", "radicals_formed": "CC(C)C=CC[CH]c1ccccc1 + [H] (hydrogen atom)", "bond_dissociation_enthalpy_kj_per_mol": 371.9}
{"bond": "C-C", "radicals_formed": "C[CH]C (isopropyl radical) + [CH]=CCCc1ccccc1", "bond_dissociation_enthalpy_kj_per_mol": 417.7}
{"bond": "C-C", "radicals_formed": "[CH]=CC(C)C + [CH2]Cc1ccccc1", "bond_dissociation_enthalpy_kj_per_mol": 425.9}
{"bond": "C-H", "radicals_formed": "[CH2]C(C)C=CCCc1ccccc1 + [H] (hydrogen atom)", "bond_dissociation_enthalpy_kj_per_mol": 426.1}
{"bond": "C-C", "radicals_formed": "[CH2]CC=CC(C)C + [c]1ccccc1 (phenyl radical)", "bond_dissociation_enthalpy_kj_per_mol": 433.0}
{"bond": "C-H", "radicals_formed": "CC(C)C=[C]CCc1ccccc1 + [H] (hydrogen atom)", "bond_dissociation_enthalpy_kj_per_mol": 450.5}
{"bond": "C-H", "radicals_formed": "CC(C)[C]=CCCc1ccccc1 + [H] (hydrogen atom)", "bond_dissociation_enthalpy_kj_per_mol": 451.9}
{"bond": "C-H", "radicals_formed": "CC(C)C=CCCc1[c]cccc1 + [H] (hydrogen atom)", "bond_dissociation_enthalpy_kj_per_mol": 470.4}
{"bond": "C-H", "radicals_formed": "CC(C)C=CCCc1c[c]ccc1 + [H] (hydrogen atom)", "bond_dissociation_enthalpy_kj_per_mol": 471.0}
{"bond": "C-H", "radicals_formed": "CC(C)C=CCCc1cc[c]cc1 + [H] (hydrogen atom)", "bond_dissociation_enthalpy_kj_per_mol": 472.9}